Geometry, calculated (gas phase, Å, at the energy minimum)

34
C11H20N2O
H -2.010 -2.339 0.982
H -0.681 -0.061 -3.151
H 0.978 -0.342 -2.664
C 1.184 4.272 1.684
H 1.121 1.843 -1.884
H -1.210 1.455 -0.039
C -1.057 -2.874 1.020
H 1.813 5.012 1.196
H 0.975 -2.255 1.491
C 0.121 1.436 -1.736
N -0.189 -0.537 1.410
H 0.457 4.804 2.294
O -0.265 4.049 -0.205
H -1.591 -3.699 -0.878
C 0.178 -0.171 0.057
C -0.051 -1.957 1.724
H -0.038 -4.237 -0.299
C 0.444 3.498 0.621
H 1.104 -2.355 -1.098
C -0.679 -3.357 -0.386
C 0.026 -2.339 -1.288
C -0.440 -0.898 -1.144
H 1.800 3.641 2.321
H -1.532 -0.861 -1.051
H -0.579 2.133 -2.184
C -0.143 1.286 -0.232
H -1.234 -3.752 1.644
H -0.170 -2.061 2.802
H -1.151 -0.260 1.576
H 1.010 1.722 1.456
H 1.267 -0.298 -0.029
C 0.005 0.002 -2.308
N 0.635 2.153 0.626
H -0.096 -2.658 -2.326
SMILES: CC(=O)N[C@H]1CC[C@H]2CCCCN[C@@H]21